**Geometry of NC(=O)C1C[C@H]2CCCC[C@@H]2C1, C10H17NO, computed (isolated molecules, Å, at the energy minimum)**

29
NC(=O)C1C[C@H]2CCCC[C@@H]2C1 C10H17NO
N -2.222 -1.915 -2.962
C -1.165 -1.157 -2.558
O -0.086 -1.211 -3.118
C -1.424 -0.291 -1.344
C -1.097 -1.103 -0.053
C -0.313 -0.126 0.815
C 0.555 -0.695 1.921
C 1.352 0.436 2.575
C 2.156 1.240 1.552
C 1.276 1.779 0.423
C 0.519 0.630 -0.215
C -0.501 0.948 -1.302
H -2.068 -2.601 -3.677
H -3.081 -1.929 -2.447
H -2.473 0.009 -1.339
H -0.454 -1.951 -0.305
H -1.992 -1.495 0.428
H -1.018 0.591 1.258
H -0.046 -1.217 2.669
H 1.243 -1.430 1.490
H 2.019 0.035 3.339
H 0.655 1.107 3.086
H 2.925 0.594 1.118
H 2.677 2.058 2.052
H 0.558 2.502 0.827
H 1.884 2.307 -0.314
H 1.245 -0.080 -0.632
H -0.043 1.135 -2.271
H -1.080 1.829 -1.015

Rotational constants (GHz): 2.167, 0.533, 0.482